Computed geometry (gas phase, Å, at the energy minimum):

20
C7H9N3O
H -0.086 1.396 -1.478
N -1.537 0.904 2.753
H -2.595 -0.802 2.309
H 0.053 -2.369 -3.781
H 1.666 -1.411 0.006
C -1.706 -0.234 2.070
O 0.020 -1.474 -3.440
H -1.017 -1.623 0.583
C 0.502 1.234 1.523
C -0.445 1.613 2.470
H -0.390 0.578 -2.934
C -0.821 -0.697 1.107
H 2.152 0.266 -0.259
C 0.320 0.049 0.820
C 1.299 -0.413 -0.228
N 0.208 0.692 -2.132
H -0.317 2.532 3.028
C 0.672 -0.476 -1.587
H 1.370 1.854 1.345
N 0.653 -1.617 -2.175
SMILES: N/C(Cc1ccncc1)=N\O

18
C7H6N2O2S
C -1.424 -1.561 1.444
C 0.056 0.382 0.284
C -2.970 -1.616 -0.458
H 1.199 0.241 2.099
H 3.020 1.533 -1.626
C 0.357 -0.142 1.538
O 0.288 2.302 -1.430
H 1.962 0.133 -1.960
H -2.002 -2.341 1.921
H 2.912 0.205 -0.436
N -3.904 -2.059 -0.979
S 1.061 1.663 -0.408
C -1.810 -1.080 0.189
N -0.367 -1.105 2.112
H -1.316 0.341 -1.371
O 1.616 2.406 0.680
C -1.051 -0.079 -0.411
C 2.373 0.776 -1.187
SMILES: CS(=O)(=O)c1cncc(C#N)c1

14
C5H4ClN3O
Cl -2.758 -0.823 2.264
O 1.827 0.526 -1.528
H 1.138 2.887 -0.941
N -0.838 -0.060 0.688
N -1.177 -2.405 0.974
H 0.578 2.328 0.663
H 1.309 -1.926 -1.069
C 0.160 -0.348 -0.133
C 0.922 0.789 -0.769
H -0.542 2.335 -0.676
C 0.497 -1.676 -0.404
C -1.453 -1.126 1.196
C 0.504 2.182 -0.414
N -0.168 -2.682 0.148
SMILES: CC(=O)c1cnnc(Cl)n1

28
C15H10ClNO
C 0.957 1.353 -2.032
C -0.980 -2.836 3.739
O 0.099 0.102 -0.171
H 2.358 -0.047 -1.180
C -1.012 -0.994 1.654
C -2.132 -2.098 3.495
H -3.005 -2.243 4.114
C -2.143 -1.182 2.455
C -0.133 1.050 -1.123
H 1.039 -3.250 3.162
H 1.016 -1.610 1.309
C -1.407 1.522 -0.999
H -1.870 2.275 -1.611
C 0.154 -2.667 2.958
H 4.152 0.536 -2.779
N 3.062 1.942 -3.806
C 1.878 2.560 -3.887
C 3.192 1.032 -2.838
C 2.187 0.702 -1.938
H -0.116 2.850 -3.166
H 1.780 3.294 -4.676
C 0.811 2.309 -3.039
C -1.992 0.825 0.094
Cl -0.963 -3.984 5.033
H -2.990 0.944 0.479
H -3.040 -0.609 2.265
C 0.135 -1.746 1.919
C -1.037 -0.029 0.567
SMILES: Clc1ccc(-c2ccc(-c3ccncc3)o2)cc1

23
C7H13NO2
O -1.356 1.709 1.054
O -0.441 2.395 -0.869
H 1.519 1.092 -0.240
C 0.051 -0.908 2.081
H 0.108 -0.194 -3.628
C 1.008 0.252 1.729
H -1.598 -1.005 0.673
H 0.915 1.091 2.415
H -0.592 -2.447 0.637
H -1.227 2.955 -0.823
H 2.043 -0.088 1.756
C -0.405 -0.639 -1.700
C -0.473 1.615 0.240
H 0.508 0.963 -2.567
H -0.634 -1.658 -2.017
C 0.677 0.648 0.287
C 0.275 -0.706 -0.345
H -1.366 -0.118 -1.595
H 0.595 -1.718 2.564
N 0.476 -0.040 -2.700
C -0.570 -1.363 0.747
H 1.209 -1.260 -0.469
H -0.722 -0.576 2.770
SMILES: NC[C@@H]1CCC[C@@H]1C(=O)O

24
C11H12O
H -0.744 -4.561 -0.300
C 0.785 -1.557 -0.670
H 1.402 -1.012 -1.374
H -1.394 -3.505 1.843
C -0.421 -3.555 -0.070
H -1.191 1.246 1.015
C 0.422 -0.950 0.531
H -0.888 0.925 -1.826
C -0.546 1.606 -1.061
C -0.786 -2.961 1.134
H 1.029 0.584 1.892
C -0.291 1.444 0.430
H -0.652 -1.213 2.369
O -0.097 3.918 -1.909
H 0.662 -3.306 -1.906
C -0.189 2.898 -1.031
C 0.113 2.957 0.434
H -0.373 3.607 -2.775
C 0.368 -2.850 -0.971
H 1.156 3.143 0.693
H 1.720 0.730 0.276
H -0.533 3.610 1.020
C -0.367 -1.669 1.429
C 0.813 0.472 0.827
SMILES: OC1=C[C@@H](Cc2ccccc2)C1